# Conformers (computed, isolated molecules, atoms numbered as in the SMILES, hydrogens last, machine-learned potential, ±0.1 kcal/mol)

## C=CC[C@@H]1CC[C@@H]1Cc1ccccc1

conformer: shape | ΔE (kcal/mol)
1: C1-C2-C3-C4 1°; C2-C3-C4-C5 177°; C6-C7-C8-C9 75°; C7-C8-C9-C10 77° | 0.00
2: C1-C2-C3-C4 115°; C2-C3-C4-C5 177°; C6-C7-C8-C9 74°; C7-C8-C9-C10 -102° | 0.44
3: C1-C2-C3-C4 -120°; C2-C3-C4-C5 -75°; C6-C7-C8-C9 68°; C7-C8-C9-C10 -93° | 0.51
4: C1-C2-C3-C4 117°; C2-C3-C4-C5 -177°; C6-C7-C8-C9 -178°; C7-C8-C9-C10 122° | 0.56
5: C1-C2-C3-C4 -3°; C2-C3-C4-C5 -74°; C6-C7-C8-C9 -179°; C7-C8-C9-C10 115° | 0.77

## C=CC[C@@H]1CC[C@H]1Cc1ccccc1

1: C1-C2-C3-C4 115°; C2-C3-C4-C5 -69°; C6-C7-C8-C9 168°; C7-C8-C9-C10 -100° | 0.00
2: C1-C2-C3-C4 -119°; C2-C3-C4-C5 -68°; C6-C7-C8-C9 167°; C7-C8-C9-C10 77° | 0.03
3: C1-C2-C3-C4 113°; C2-C3-C4-C5 179°; C6-C7-C8-C9 176°; C7-C8-C9-C10 68° | 0.57
4: C1-C2-C3-C4 116°; C2-C3-C4-C5 -70°; C6-C7-C8-C9 -69°; C7-C8-C9-C10 94° | 0.71
5: C1-C2-C3-C4 115°; C2-C3-C4-C5 171°; C6-C7-C8-C9 -67°; C7-C8-C9-C10 95° | 0.91

## CC(=O)[C@@H]1C[C@@H](/N=C/c2cccnc2)[C@](OCN(C)C)([N+](=O)[O-])N1

1: C1-C2-C4-C5 63°; C5-C6-N7-C8 -135°; N7-C8-C9-C10 -1°; C6-C15-O16-C17 165°; C15-O16-C17-N18 -81°; hydrogen bond N24-H···N18 2.05 Å | 0.00
2: C1-C2-C4-C5 -78°; C5-C6-N7-C8 -137°; N7-C8-C9-C10 -177°; C6-C15-O16-C17 167°; C15-O16-C17-N18 165°; hydrogen bond N24-H···O3 2.14 Å | 0.34
3: C1-C2-C4-C5 81°; C5-C6-N7-C8 -123°; N7-C8-C9-C10 2°; C6-C15-O16-C17 -65°; C15-O16-C17-N18 168° | 1.63
4: C1-C2-C4-C5 -65°; C5-C6-N7-C8 34°; N7-C8-C9-C10 -3°; C6-C15-O16-C17 167°; C15-O16-C17-N18 169°; hydrogen bond N24-H···O3 2.11 Å | 1.90
5: C1-C2-C4-C5 -78°; C5-C6-N7-C8 -134°; N7-C8-C9-C10 -179°; C6-C15-O16-C17 155°; C15-O16-C17-N18 -98°; hydrogen bond N24-H···O3 2.13 Å | 2.07

## CC(=O)[C@@H]1C[C@@H](/N=C\c2cccnc2)[C@@](OCN(C)C)([N+](=O)[O-])N1

1: C1-C2-C4-C5 170°; C5-C6-N7-C8 -108°; N7-C8-C9-C10 39°; C6-C15-O16-C17 -177°; C15-O16-C17-N18 155° | 0.00
2: C1-C2-C4-C5 -80°; C5-C6-N7-C8 -139°; N7-C8-C9-C10 141°; C6-C15-O16-C17 -173°; C15-O16-C17-N18 83°; hydrogen bond N24-H···N18 2.12 Å | 2.30
3: C1-C2-C4-C5 -76°; C5-C6-N7-C8 -129°; N7-C8-C9-C10 134°; C6-C15-O16-C17 -172°; C15-O16-C17-N18 -165°; hydrogen bond N24-H···O3 2.10 Å | 3.26

## Clc1nnnn1/C=C/c1ccc2cccnc2c1

1: N5-N6-C7-C8 0°; C7-C8-C9-C10 3° | 0.00
2: N5-N6-C7-C8 0°; C7-C8-C9-C10 180° | 0.47
3: N5-N6-C7-C8 154°; C7-C8-C9-C10 -9° | 1.62
4: N5-N6-C7-C8 180°; C7-C8-C9-C10 180° | 2.51

## CC[C@@H]1CC[C@@H](SC)[C@@H](CC)C1

1: C1-C2-C3-C4 -63°; C5-C6-S7-C8 -73°; C6-C9-C10-C11 -179°; C2 on C3 equatorial; S7 on C6 equatorial; C10 on C9 axial | 0.00
2: C1-C2-C3-C4 64°; C5-C6-S7-C8 -177°; C6-C9-C10-C11 -179°; C2 on C3 equatorial; S7 on C6 equatorial; C10 on C9 axial | 0.82
3: C1-C2-C3-C4 63°; C5-C6-S7-C8 -74°; C6-C9-C10-C11 180°; C2 on C3 equatorial; S7 on C6 equatorial; C10 on C9 axial | 0.96
4: C1-C2-C3-C4 -64°; C5-C6-S7-C8 -168°; C6-C9-C10-C11 -104°; C2 on C3 equatorial; S7 on C6 equatorial; C10 on C9 axial | 1.03
5: C1-C2-C3-C4 64°; C5-C6-S7-C8 -168°; C6-C9-C10-C11 -102°; C2 on C3 equatorial; S7 on C6 equatorial; C10 on C9 axial | 1.93